Enthalpies of isomers, calculated (isolated molecules, 298.15 K)

C8H11F3O2 (±0.6 kcal/mol)

{"isomer": "O=C1CC[C@@H](C(F)(F)F)C[C@H]1CO", "delta_h_relative_to_the_lowest_isomer_listed_kcal_per_mol": 0.0}
{"isomer": "C=C(C)[C@@H](CC(F)(F)F)OC(C)=O", "delta_h_relative_to_the_lowest_isomer_listed_kcal_per_mol": 6.0}
{"isomer": "C=C[C@@H](OC(=O)CCC)C(F)(F)F", "delta_h_relative_to_the_lowest_isomer_listed_kcal_per_mol": 13.2}
{"isomer": "COC[C@@H]1CCC=C1OC(F)(F)F", "delta_h_relative_to_the_lowest_isomer_listed_kcal_per_mol": 31.6}
{"isomer": "C=CO[C@@H](/C=C/CC)OC(F)(F)F", "delta_h_relative_to_the_lowest_isomer_listed_kcal_per_mol": 40.6}
{"isomer": "C=CO[C@@H](/C=C/C(F)(F)F)CCO", "delta_h_relative_to_the_lowest_isomer_listed_kcal_per_mol": 44.6}
{"isomer": "OCC/C=C\\[C@@H]1C[C@@H]1OC(F)(F)F", "delta_h_relative_to_the_lowest_isomer_listed_kcal_per_mol": 45.3}
{"isomer": "C=C[C@@H](OC)OC/C=C/C(F)(F)F", "delta_h_relative_to_the_lowest_isomer_listed_kcal_per_mol": 52.3}

C16H30N2O5S (±1 kcal/mol)

{"isomer": "C[C@@H]([C@H]1CNCO[C@@H]1CO[C@@H]1CCC[C@H]2C[C@H](O)C[C@H]21)S(N)(=O)=O", "delta_h_relative_to_the_lowest_isomer_listed_kcal_per_mol": 0.0}
{"isomer": "CO[C@@H]1[C@@](NC(C)=O)([C@@H](CO)N(C)C)C[C@H](C(C)=O)[C@]1(CO)SC", "delta_h_relative_to_the_lowest_isomer_listed_kcal_per_mol": 6.9}

C14H30NO2PS2 (±0.3 kcal/mol)

{"isomer": "CN(C)[C@@H]1CCC[C@@]([P@](C)CS(C)(=O)=O)(C(C)(C)C)S1", "delta_h_relative_to_the_lowest_isomer_listed_kcal_per_mol": 0.0}
{"isomer": "CN(C)[C@@H]1CCC[C@]([P@@](C)CS(C)(=O)=O)(C(C)(C)C)S1", "delta_h_relative_to_the_lowest_isomer_listed_kcal_per_mol": 1.1}
{"isomer": "CN(C)[C@@H]1CCC[C@@]([P@@](C)CS(C)(=O)=O)(C(C)(C)C)S1", "delta_h_relative_to_the_lowest_isomer_listed_kcal_per_mol": 2.4}
{"isomer": "CN(C)[C@@H]1CCC[C@]([P@](C)CS(C)(=O)=O)(C(C)(C)C)S1", "delta_h_relative_to_the_lowest_isomer_listed_kcal_per_mol": 3.9}

C9H10 (±0.4 kcal/mol)

{"isomer": "C=Cc1ccccc1C", "delta_h_relative_to_the_lowest_isomer_listed_kcal_per_mol": 0.0}
{"isomer": "C#CCC1C=CCC=C1", "delta_h_relative_to_the_lowest_isomer_listed_kcal_per_mol": 50.3}
{"isomer": "C#CCC(=C)/C=C/C=C", "delta_h_relative_to_the_lowest_isomer_listed_kcal_per_mol": 63.8}
{"isomer": "C#C/C=C/C(=C)C1CC1", "delta_h_relative_to_the_lowest_isomer_listed_kcal_per_mol": 71.6}
{"isomer": "C#C[C@@H]1C[C@@H]1/C=C/C=C", "delta_h_relative_to_the_lowest_isomer_listed_kcal_per_mol": 73.1}
{"isomer": "CC#C/C=C/CC#CC", "delta_h_relative_to_the_lowest_isomer_listed_kcal_per_mol": 74.4}
{"isomer": "C#CCC=C=CC(=C)C", "delta_h_relative_to_the_lowest_isomer_listed_kcal_per_mol": 77.6}
{"isomer": "C#CC#CCC1CCC1", "delta_h_relative_to_the_lowest_isomer_listed_kcal_per_mol": 83.6}

C7H9FO (±0.19 kcal/mol)

{"isomer": "O[C@H]1C=C[C@H](CF)C=C1", "delta_h_relative_to_the_lowest_isomer_listed_kcal_per_mol": 0.0}
{"isomer": "O[C@H]1C=C[C@@H](CF)C=C1", "delta_h_relative_to_the_lowest_isomer_listed_kcal_per_mol": 0.2}

C11H21NO3 (±0.7 kcal/mol)

{"isomer": "CCO[C@@]12CCN[C@]1(OCC)CCCO2", "delta_h_relative_to_the_lowest_isomer_listed_kcal_per_mol": 0.0}
{"isomer": "CO[C@@H]1C[C@@H]2CN[C@@H](CO)CC[C@@H]2CO1", "delta_h_relative_to_the_lowest_isomer_listed_kcal_per_mol": 1.7}
{"isomer": "C=C[C@@]1(CC)O[C@@](C)(O)C[C@@H](N)[C@H]1OC", "delta_h_relative_to_the_lowest_isomer_listed_kcal_per_mol": 2.5}
{"isomer": "CCO[C@@]1(OC)OCC[C@@H]2C[C@@H](NC)[C@@H]21", "delta_h_relative_to_the_lowest_isomer_listed_kcal_per_mol": 17.5}
{"isomer": "CCC(C)(C)[C@@H]1[C@H](O)CCC[C@H]1[N+](=O)[O-]", "delta_h_relative_to_the_lowest_isomer_listed_kcal_per_mol": 34.2}

C16H20N4O3S (±0.3 kcal/mol)

{"isomer": "CC(=O)N[C@@H]1[C@H]2CS[C@@H](OCc3cccc(O)c3)C[C@@H]2NN1C#N", "delta_h_relative_to_the_lowest_isomer_listed_kcal_per_mol": 0.0}
{"isomer": "CC(=O)N[C@@H]1[C@@H]2CS[C@H](OCc3cccc(O)c3)C[C@@H]2NN1C#N", "delta_h_relative_to_the_lowest_isomer_listed_kcal_per_mol": 2.2}
{"isomer": "CC(=O)N[C@@H]1[C@@H]2CS[C@@H](OCc3cccc(O)c3)C[C@@H]2NN1C#N", "delta_h_relative_to_the_lowest_isomer_listed_kcal_per_mol": 2.9}
{"isomer": "CC(=O)N[C@@H]1[C@@H]2CS[C@@H](OCc3cccc(O)c3)C[C@H]2NN1C#N", "delta_h_relative_to_the_lowest_isomer_listed_kcal_per_mol": 3.0}

C8H14O2 (±0.5 kcal/mol)

{"isomer": "C=CCCC(=O)OC(C)C", "delta_h_relative_to_the_lowest_isomer_listed_kcal_per_mol": 0.0}
{"isomer": "C=CO[C@@H](/C=C/CC)CO", "delta_h_relative_to_the_lowest_isomer_listed_kcal_per_mol": 35.2}
{"isomer": "C=CCCO/C=C/CCO", "delta_h_relative_to_the_lowest_isomer_listed_kcal_per_mol": 38.7}
{"isomer": "C#CCC[C@@H](CO)CCO", "delta_h_relative_to_the_lowest_isomer_listed_kcal_per_mol": 45.0}